## Calculated vibrations (gas phase, harmonic)

### CSc1ccnc(C2CC2)n1, C8H10N2S

Vibrational wavenumbers, cm⁻¹: 54, 73, 133, 145, 151, 187, 218, 320, 321, 381, 450, 483, 605, 659, 708, 749, 793, 803, 830, 840, 842, 923, 954, 984, 991, 1002, 1003, 1056, 1074, 1090, 1130, 1136, 1190, 1213, 1221, 1225, 1305, 1343, 1358, 1453, 1460, 1464, 1476, 1483, 1506, 1588, 1608, 3063, 3151, 3153, 3161, 3168, 3175, 3207, 3213, 3243, 3256
Zero-point energy: 105.5 kcal/mol
Entropy at 298.15 K (vibrations below 60 cm^-1 counted as 60): 425.8 J/(mol K)
Rotational constants (GHz): 1.991, 0.594, 0.476

### O=C1OC[C@H](Cl)[C@H]1c1ccc(Cl)cc1, C10H8Cl2O2

Vibrational wavenumbers, cm⁻¹: 30, 50, 62, 123, 143, 197, 213, 250, 321, 351, 354, 413, 417, 478, 518, 564, 608, 643, 691, 728, 736, 826, 839, 859, 861, 923, 962, 975, 980, 1037, 1071, 1091, 1117, 1125, 1126, 1164, 1202, 1206, 1219, 1241, 1296, 1311, 1320, 1337, 1374, 1397, 1443, 1528, 1536, 1622, 1650, 1861, 3040, 3069, 3104, 3155, 3183, 3187, 3215, 3216
Zero-point energy: 100.9 kcal/mol
Entropy at 298.15 K (vibrations below 60 cm^-1 counted as 60): 464.0 J/(mol K)
Rotational constants (GHz): 1.028, 0.288, 0.241